**Computed conformers (isolated molecules, atoms numbered as in the SMILES, hydrogens last, ±0.4 kJ/mol)**

CC(=O)CC/C(O)=C\c1ccccc1

conformer: shape | relative energy (kJ/mol)
- 1: C1-C2-C4-C5 168°; C2-C4-C5-C6 79°; C4-C5-C6-O7 -74°; C5-C6-O7-H22 10°; C6-C8-C9-C10 139°; hydrogen bond O7-H···O3 1.84 Å | 0.00
- 2: C1-C2-C4-C5 -166°; C2-C4-C5-C6 -82°; C4-C5-C6-O7 62°; C5-C6-O7-H22 3°; C6-C8-C9-C10 -50°; hydrogen bond O7-H···O3 1.82 Å | 2.41
- 3: C1-C2-C4-C5 -166°; C2-C4-C5-C6 -80°; C4-C5-C6-O7 68°; C5-C6-O7-H22 -3°; C6-C8-C9-C10 131°; hydrogen bond O7-H···O3 1.82 Å | 2.54
- 4: C1-C2-C4-C5 -179°; C2-C4-C5-C6 -177°; C4-C5-C6-O7 70°; C5-C6-O7-H22 -179°; C6-C8-C9-C10 41° | 10.77

CC(=O)N/C=C(/C)O

- 1: C1-C2-N4-C5 177°; C2-N4-C5-C6 34°; C5-C6-O8-H17 -26°; hydrogen bond O8-H···O3 1.67 Å | 0.00
- 2: C1-C2-N4-C5 -180°; C2-N4-C5-C6 180°; C5-C6-O8-H17 180° | 12.05
- 3: C1-C2-N4-C5 16°; C2-N4-C5-C6 -99°; C5-C6-O8-H17 -3° | 17.69
- 4: C1-C2-N4-C5 168°; C2-N4-C5-C6 141°; C5-C6-O8-H17 -13° | 21.25
- 5: C1-C2-N4-C5 0°; C2-N4-C5-C6 179°; C5-C6-O8-H17 -178° | 21.87

CC(=O)N/C=C(\C)O

- 1: C1-C2-N4-C5 178°; C2-N4-C5-C6 -178°; C5-C6-O8-H17 0° | 0.00
- 2: C1-C2-N4-C5 174°; C2-N4-C5-C6 61°; C5-C6-O8-H17 5° | 4.57
- 3: C1-C2-N4-C5 178°; C2-N4-C5-C6 -179°; C5-C6-O8-H17 179° | 8.58
- 4: C1-C2-N4-C5 0°; C2-N4-C5-C6 -180°; C5-C6-O8-H17 0° | 9.86
- 5: C1-C2-N4-C5 1°; C2-N4-C5-C6 180°; C5-C6-O8-H17 178° | 12.64

CC(=O)N/C=C(/O)CC(C)(C)C

- 1: C1-C2-N4-C5 180°; C2-N4-C5-C6 172°; C5-C6-O7-H18 -1°; C5-C6-C8-C9 95°; C6-C8-C9-C10 174° | 0.00
- 2: C1-C2-N4-C5 -176°; C2-N4-C5-C6 -177°; C5-C6-O7-H18 1°; C5-C6-C8-C9 -94°; C6-C8-C9-C10 -55° | 0.26
- 3: C1-C2-N4-C5 176°; C2-N4-C5-C6 176°; C5-C6-O7-H18 172°; C5-C6-C8-C9 96°; C6-C8-C9-C10 175° | 7.46
- 4: C1-C2-N4-C5 4°; C2-N4-C5-C6 -132°; C5-C6-O7-H18 1°; C5-C6-C8-C9 -97°; C6-C8-C9-C10 -176° | 8.14